Torsional profiles of CC[C@@H](C)C1CC1 (computed, gas phase, the rest relaxed at each angle, atoms numbered as in the SMILES, hydrogens last, ±0.004 eV):

| C2-C3-C5-C6 angle (degrees) | relative energy (eV) |
| --- | --- |
| -120 | 0.265 |
| -60 | 0.148 |
| 0 | 0.151 |
| 60 | 0.032 |
| 120 | 0.136 |
| 180 | 0.073 |